Conformers, calculated (gas phase, atoms numbered as in the SMILES, hydrogens last, ±0.4 kJ/mol)

N[C@@H](/C=N\O)c1cc[nH]c1:

conformer,shape,ΔE (kJ/mol)
1,H11-N1-C2-C3 178°; N1-C2-C3-N4 -76°; C3-N4-O5-H15 -178°; N1-C2-C6-C7 158°,0.00
2,H11-N1-C2-C3 67°; N1-C2-C3-N4 -102°; C3-N4-O5-H15 -179°; N1-C2-C6-C7 -46°,2.07
3,H11-N1-C2-C3 -67°; N1-C2-C3-N4 -70°; C3-N4-O5-H15 -179°; N1-C2-C6-C7 -68°,3.54
4,H11-N1-C2-C3 174°; N1-C2-C3-N4 -144°; C3-N4-O5-H15 177°; N1-C2-C6-C7 179°,4.97
5,H11-N1-C2-C3 71°; N1-C2-C3-N4 36°; C3-N4-O5-H15 -13°; N1-C2-C6-C7 -72°; hydrogen bond O5-H···N1 1.80 Å,6.87

NC/C=C/ON=O:

conformer,shape,ΔE (kJ/mol)
1,H8-N1-C2-C3 -66°; N1-C2-C3-C4 122°; C3-C4-O5-N6 180°; C4-O5-N6-O7 -180°,0.00
2,H8-N1-C2-C3 64°; N1-C2-C3-C4 115°; C3-C4-O5-N6 -180°; C4-O5-N6-O7 180°,0.20
3,H8-N1-C2-C3 171°; N1-C2-C3-C4 -9°; C3-C4-O5-N6 -178°; C4-O5-N6-O7 -180°,0.60
4,H8-N1-C2-C3 59°; N1-C2-C3-C4 1°; C3-C4-O5-N6 -180°; C4-O5-N6-O7 -180°,2.28
5,H8-N1-C2-C3 174°; N1-C2-C3-C4 116°; C3-C4-O5-N6 -179°; C4-O5-N6-O7 180°,6.03

NC/C=C\ON=O:

conformer,shape,ΔE (kJ/mol)
1,H8-N1-C2-C3 175°; N1-C2-C3-C4 129°; C3-C4-O5-N6 -178°; C4-O5-N6-O7 180°,0.00
2,H8-N1-C2-C3 -57°; N1-C2-C3-C4 117°; C3-C4-O5-N6 -179°; C4-O5-N6-O7 180°,0.94
3,H8-N1-C2-C3 64°; N1-C2-C3-C4 128°; C3-C4-O5-N6 -177°; C4-O5-N6-O7 179°,5.86
4,H8-N1-C2-C3 -58°; N1-C2-C3-C4 0°; C3-C4-O5-N6 -180°; C4-O5-N6-O7 180°,7.18

c1cnc2cc(CCCN3CCSC3)ccc2c1:

conformer,shape,ΔE (kJ/mol)
1,C5-C6-C7-C8 100°; C6-C7-C8-C9 -58°; C7-C8-C9-N10 -56°; C8-C9-N10-C11 161°,0.00
2,C5-C6-C7-C8 -81°; C6-C7-C8-C9 -58°; C7-C8-C9-N10 -56°; C8-C9-N10-C11 167°,1.68
3,C5-C6-C7-C8 81°; C6-C7-C8-C9 57°; C7-C8-C9-N10 55°; C8-C9-N10-C11 73°,3.40
4,C5-C6-C7-C8 82°; C6-C7-C8-C9 59°; C7-C8-C9-N10 55°; C8-C9-N10-C11 68°,3.41
5,C5-C6-C7-C8 98°; C6-C7-C8-C9 -179°; C7-C8-C9-N10 -63°; C8-C9-N10-C11 162°,5.48